Isomers, calculated (gas phase, 298.15 K):

**C6H7BrF2O (±0.2 kcal/mol)**

isomer	enthalpy above the lowest of these (kcal/mol)
C=C[C@H](O/C=C\Br)C(F)F	0.0
C=C[C@H](O/C=C/Br)C(F)F	1.4

**C8H11OP (±0.5 kcal/mol)**

isomer	enthalpy above the lowest of these (kcal/mol)
CP(C)/C=C/c1ccco1	0.0
C#C/C=C\[C@H](C=O)P(C)C	32.0
C#C[C@H](C=O)/C=C/P(C)C	38.4

**C12H11ClO4 (±0.3 kcal/mol)**

isomer	enthalpy above the lowest of these (kcal/mol)
O=C(O)CCC(=O)/C=C(\O)c1ccc(Cl)cc1	0.0
O=C(O)CCC(=O)/C=C(/O)c1ccc(Cl)cc1	12.7